# Deprotonation enthalpy by substituent (computed, isolated molecules, 298.15 K, from a machine-learned potential, ±0.02 eV)

substituent	molecule	product	deprotonation enthalpy (eV)
carboxy	C=CC(N)C(=O)NCC(=O)O	C=CC(N)C(=O)[N-]CC(=O)O	14.567
methylsulfonyl	C=CC(N)C(=O)NCS(C)(=O)=O	C=CC(N)C(=O)[N-]CS(C)(=O)=O	14.684
nitro	C=CC(N)C(=O)NC[N+](=O)[O-]	C=CC(N)C(=O)[N-]C[N+](=O)[O-]	14.761
cyano	C=CC(N)C(=O)NCC#N	C=CC(N)C(=O)[N-]CC#N	14.808
trifluoromethoxy	C=CC(N)C(=O)NCOC(F)(F)F	C=CC(N)C(=O)[N-]COC(F)(F)F	14.880
carbamoyl	C=CC(N)C(=O)NCC(N)=O	C=CC(N)C(=O)[N-]CC(N)=O	14.893
trifluoromethyl	C=CC(N)C(=O)NCC(F)(F)F	C=CC(N)C(=O)[N-]CC(F)(F)F	14.920
acetamido	C=CC(N)C(=O)NCNC(C)=O	C=CC(N)C(=O)[N-]CNC(C)=O	14.995
hydroxymethyl	C=CC(N)C(=O)NCCO	C=CC(N)C(=O)[N-]CCO	15.023
chloro	C=CC(N)C(=O)NCCl	C=CC(N)C(=O)[N-]CCl	15.023
formyl	C=CC(N)C(=O)NCC=O	C=CC(N)C(=O)[N-]CC=O	15.035
acetyl	C=CC(N)C(=O)NCC(C)=O	C=CC(N)C(=O)[N-]CC(C)=O	15.037
fluoro	C=CC(N)C(=O)NCF	C=CC(N)C(=O)[N-]CF	15.118
hydroxy	C=CC(N)C(=O)NCO	C=CC(N)C(=O)[N-]CO	15.128
methylthio	C=CC(N)C(=O)NCSC	C=CC(N)C(=O)[N-]CSC	15.142
ethynyl	C#CCNC(=O)C(N)C=C	C#CC[N-]C(=O)C(N)C=C	15.147
2-oxopropyl	C=CC(N)C(=O)NCCC(C)=O	C=CC(N)C(=O)[N-]CCC(C)=O	15.160
silyl	C=CC(N)C(=O)NC[SiH3]	C=CC(N)C(=O)[N-]C[SiH3]	15.176
mercapto	C=CC(N)C(=O)NCS	C=CC(N)C(=O)[N-]CS	15.176
acetoxy	C=CC(N)C(=O)NCOC(C)=O	C=CC(N)C(=O)[N-]COC(C)=O	15.176
phenyl	C=CC(N)C(=O)NCc1ccccc1	C=CC(N)C(=O)[N-]Cc1ccccc1	15.220
methoxycarbonyl	C=CC(N)C(=O)NCC(=O)OC	C=CC(N)C(=O)[N-]CC(=O)OC	15.237
methoxy	C=CC(N)C(=O)NCOC	C=CC(N)C(=O)[N-]COC	15.261
aminomethyl	C=CC(N)C(=O)NCCN	C=CC(N)C(=O)[N-]CCN	15.302
benzyl	C=CC(N)C(=O)NCCc1ccccc1	C=CC(N)C(=O)[N-]CCc1ccccc1	15.320
amino	C=CC(N)C(=O)NCN	C=CC(N)C(=O)[N-]CN	15.333
dimethylamino	C=CC(N)C(=O)NCN(C)C	C=CC(N)C(=O)[N-]CN(C)C	15.342
tert-butyl	C=CC(N)C(=O)NCC(C)(C)C	C=CC(N)C(=O)[N-]CC(C)(C)C	15.357
vinyl	C=CCNC(=O)C(N)C=C	C=CC[N-]C(=O)C(N)C=C	15.363
cyclopropyl	C=CC(N)C(=O)NCC1CC1	C=CC(N)C(=O)[N-]CC1CC1	15.383
ethyl	C=CC(N)C(=O)NCCC	C=CC(N)C(=O)[N-]CCC	15.412
isopropyl	C=CC(N)C(=O)NCC(C)C	C=CC(N)C(=O)[N-]CC(C)C	15.429
H	C=CC(N)C(=O)NC	C=CC(N)C(=O)[N-]C	15.455